Calculated conformers (gas phase, atoms numbered as in the SMILES, hydrogens last, ±0.1 kcal/mol)

**NCCOB(O)O**

conformer,shape,ΔE (kcal/mol)
1,H8-N1-C2-C3 61°; N1-C2-C3-O4 -64°; C2-C3-O4-B5 175°; C3-O4-B5-O6 180°; O4-B5-O6-H14 0°,0.00
2,H8-N1-C2-C3 -63°; N1-C2-C3-O4 -61°; C2-C3-O4-B5 178°; C3-O4-B5-O6 179°; O4-B5-O6-H14 -1°,0.04
3,H8-N1-C2-C3 59°; N1-C2-C3-O4 -63°; C2-C3-O4-B5 -121°; C3-O4-B5-O6 0°; O4-B5-O6-H14 -180°,0.24

**Nc1ccc(COB(O)O)cc1**

conformer,shape,ΔE (kcal/mol)
1,H13-N1-C2-C3 156°; C4-C5-C6-O7 -95°; C5-C6-O7-B8 90°; C6-O7-B8-O9 -177°; O7-B8-O9-H19 1°,0.00
2,H13-N1-C2-C3 -156°; C4-C5-C6-O7 -94°; C5-C6-O7-B8 89°; C6-O7-B8-O9 -177°; O7-B8-O9-H19 1°,0.02
3,H13-N1-C2-C3 27°; C4-C5-C6-O7 133°; C5-C6-O7-B8 -65°; C6-O7-B8-O9 -170°; O7-B8-O9-H19 -177°,2.49
4,H13-N1-C2-C3 157°; C4-C5-C6-O7 -45°; C5-C6-O7-B8 -64°; C6-O7-B8-O9 8°; O7-B8-O9-H19 13°,2.52